Reaction enthalpies from bond strengths (calculated, isolated molecules, 298.15 K, bond dissociation enthalpies in kcal/mol, ±0.6 kcal/mol)

NCc1cc(F)nc(C(N)=O)c1 + hydrogen sulfide, S -> NS + Cc1cc(F)nc(C(N)=O)c1
Broken: N-C in NCc1cc(F)nc(C(N)=O)c1 75.1, S-H in hydrogen sulfide, S 90.9
Formed: N-S in NS 66.6, C-H in Cc1cc(F)nc(C(N)=O)c1 91.3
ΔH = 166.0 - 157.9 = 8.1 kcal/mol